Geometry (calculated, isolated molecules, Å, at the energy minimum):

20
C5H12O2Si
C 0.895 0.698 -0.957
H -0.976 -1.593 -2.196
H -1.365 -2.585 -0.793
Si -0.360 -0.435 -0.095
H -2.399 0.765 -0.815
H 0.421 1.096 -1.854
H 0.476 -0.121 2.215
H 1.773 0.115 -1.233
H 0.303 -2.466 -1.351
C 1.279 1.837 -0.084
O 0.646 2.851 0.075
C -0.622 -1.905 -1.212
H 1.306 -1.459 1.427
C -1.944 0.512 0.143
H -1.761 1.444 0.679
O 2.428 1.601 0.593
H -2.666 -0.075 0.713
H -0.334 -1.678 2.039
H 2.563 2.372 1.157
C 0.338 -0.973 1.548
SMILES: C[Si](C)(C)CC(=O)O

9
C3H3NO2
O -0.164 -0.316 -1.697
C 0.648 -1.458 0.735
O -0.688 1.613 -0.671
H -0.730 0.002 1.338
H 0.896 0.594 1.079
C 0.143 -0.092 0.693
C -0.239 0.345 -0.704
H -0.921 1.849 -1.578
N 1.054 -2.537 0.804
SMILES: N#CCC(=O)O